# Computed geometry and vibrations of C/N=C(\CCF)COC, C6H12FNO (gas phase, Å, at the energy minimum)

21
C/N=C(\CCF)COC
C -2.1620 2.0704 0.1717
N -0.7270 1.8183 0.1682
C -0.3045 0.6388 -0.0439
C -1.1297 -0.5841 -0.3562
C -1.0203 -1.6307 0.7294
F -1.4912 -1.1079 1.9296
C 1.1813 0.4265 0.0833
O 1.6102 -0.5399 -0.8532
C 2.9997 -0.7566 -0.7570
H -2.6979 1.3828 0.8273
H -2.3333 3.0838 0.5218
H -2.5766 1.9870 -0.8348
H -2.1735 -0.3227 -0.5077
H -0.7483 -1.0269 -1.2775
H -1.6251 -2.5048 0.4948
H 0.0127 -1.9372 0.8850
H 1.4084 0.0811 1.1021
H 1.6853 1.3834 -0.0683
H 3.2724 -1.1133 0.2412
H 3.2639 -1.5103 -1.4926
H 3.5556 0.1623 -0.9632

Frequencies (harmonic, cm-1): 28, 66, 89, 97, 101, 162, 221, 242, 290, 324, 362, 402, 458, 592, 606, 773, 879, 962, 990, 1031, 1041, 1077, 1101, 1112, 1154, 1168, 1190, 1223, 1238, 1253, 1273, 1305, 1374, 1406, 1419, 1434, 1467, 1480, 1500, 1500, 1506, 1521, 1526, 1530, 1730, 2967, 2997, 3023, 3054, 3062, 3067, 3073, 3093, 3121, 3134, 3140, 3142
Zero-point energy: 113.0 kcal/mol
Entropy at 298.15 K (vibrations below 60 cm^-1 counted as 60): 434.0 J/(mol K)
Rotational constants (GHz): 1.991, 1.084, 0.798